**Conformers (calculated, isolated molecules, atoms numbered as in the SMILES, hydrogens last, machine-learned potential, ±0.1 kcal/mol)**

Cc1ccc(/C=C/C=C\C=C/C2CC2)cc1:

| conformer | shape | relative energy (kcal/mol) |
| --- | --- | --- |
| 1 | C4-C5-C6-C7 -8°; C6-C7-C8-C9 180°; C8-C9-C10-C11 179°; C10-C11-C12-C13 147° | 0.00 |
| 2 | C4-C5-C6-C7 -3°; C6-C7-C8-C9 -175°; C8-C9-C10-C11 50°; C10-C11-C12-C13 153° | 1.20 |
| 3 | C4-C5-C6-C7 -3°; C6-C7-C8-C9 -173°; C8-C9-C10-C11 49°; C10-C11-C12-C13 -137° | 1.20 |
| 4 | C4-C5-C6-C7 -180°; C6-C7-C8-C9 -174°; C8-C9-C10-C11 50°; C10-C11-C12-C13 -136° | 1.20 |
| 5 | C4-C5-C6-C7 -7°; C6-C7-C8-C9 179°; C8-C9-C10-C11 -179°; C10-C11-C12-C13 128° | 1.84 |

Cc1ccc(/C=C/C=C\C=C\C2CC2)cc1:

| conformer | shape | relative energy (kcal/mol) |
| --- | --- | --- |
| 1 | C4-C5-C6-C7 -173°; C6-C7-C8-C9 -179°; C8-C9-C10-C11 -180°; C10-C11-C12-C13 -19° | 0.00 |
| 2 | C4-C5-C6-C7 -3°; C6-C7-C8-C9 180°; C8-C9-C10-C11 180°; C10-C11-C12-C13 33° | 0.26 |
| 3 | C4-C5-C6-C7 178°; C6-C7-C8-C9 -174°; C8-C9-C10-C11 40°; C10-C11-C12-C13 -145° | 1.57 |
| 4 | C4-C5-C6-C7 -178°; C6-C7-C8-C9 -173°; C8-C9-C10-C11 40°; C10-C11-C12-C13 -144° | 1.59 |
| 5 | C4-C5-C6-C7 -178°; C6-C7-C8-C9 175°; C8-C9-C10-C11 -41°; C10-C11-C12-C13 -92° | 2.92 |